## Calculated bond lengths and angles (gas phase, atoms numbered as in the SMILES, hydrogens last)

### COC(=O)c1cnns1

{"bond": "C1-O2", "length_angstrom": 1.436}
{"bond": "O2-C3", "length_angstrom": 1.338}
{"bond": "C3=O4", "length_angstrom": 1.203}
{"bond": "C3-C5", "length_angstrom": 1.476}
{"bond": "C5:C6", "length_angstrom": 1.371}
{"bond": "C6:N7", "length_angstrom": 1.359}
{"bond": "N7:N8", "length_angstrom": 1.292}
{"bond": "N8:S9", "length_angstrom": 1.675}
{"bond": "S9:C5", "length_angstrom": 1.690}

{"angle": "C1-O2-C3", "value_degrees": 114.4}
{"angle": "O2-C3-O4", "value_degrees": 124.8}
{"angle": "O2-C3-C5", "value_degrees": 111.3}
{"angle": "O4-C3-C5", "value_degrees": 123.9}
{"angle": "C3-C5-C6", "value_degrees": 125.9}
{"angle": "C3-C5-S9", "value_degrees": 126.5}
{"angle": "C6-C5-S9", "value_degrees": 107.6}
{"angle": "C5-C6-N7", "value_degrees": 114.2}
{"angle": "C6-N7-N8", "value_degrees": 113.5}
{"angle": "N7-N8-S9", "value_degrees": 111.9}
{"angle": "N8-S9-C5", "value_degrees": 92.8}

### COC(=O)c1cnoc1[P@](CN)C/N=C(/C(N)=O)c1ccccc1

{"bond": "C1-O2", "length_angstrom": 1.433}
{"bond": "O2-C3", "length_angstrom": 1.340}
{"bond": "C3=O4", "length_angstrom": 1.209}
{"bond": "C3-C5", "length_angstrom": 1.461}
{"bond": "C5:C6", "length_angstrom": 1.421}
{"bond": "C6:N7", "length_angstrom": 1.302}
{"bond": "N7:O8", "length_angstrom": 1.407}
{"bond": "O8:C9", "length_angstrom": 1.344}
{"bond": "C9-P10", "length_angstrom": 1.825}
{"bond": "P10-C11", "length_angstrom": 1.850}
{"bond": "C11-N12", "length_angstrom": 1.457}
{"bond": "P10-C13", "length_angstrom": 1.856}
{"bond": "C13-N14", "length_angstrom": 1.447}
{"bond": "N14=C15", "length_angstrom": 1.278}
{"bond": "C15-C16", "length_angstrom": 1.523}
{"bond": "C16-N17", "length_angstrom": 1.350}
{"bond": "C16=O18", "length_angstrom": 1.217}
{"bond": "C15-C19", "length_angstrom": 1.482}
{"bond": "C19:C20", "length_angstrom": 1.395}
{"bond": "C20:C21", "length_angstrom": 1.390}
{"bond": "C21:C22", "length_angstrom": 1.390}
{"bond": "C22:C23", "length_angstrom": 1.392}
{"bond": "C23:C24", "length_angstrom": 1.388}
{"bond": "C9:C5", "length_angstrom": 1.370}
{"bond": "C24:C19", "length_angstrom": 1.395}

{"angle": "C1-O2-C3", "value_degrees": 114.4}
{"angle": "O2-C3-O4", "value_degrees": 123.9}
{"angle": "O2-C3-C5", "value_degrees": 111.5}
{"angle": "O4-C3-C5", "value_degrees": 124.6}
{"angle": "C3-C5-C6", "value_degrees": 129.2}
{"angle": "C3-C5-C9", "value_degrees": 126.4}
{"angle": "C6-C5-C9", "value_degrees": 104.3}
{"angle": "C5-C6-N7", "value_degrees": 112.1}
{"angle": "C6-N7-O8", "value_degrees": 105.0}
{"angle": "N7-O8-C9", "value_degrees": 110.0}
{"angle": "O8-C9-P10", "value_degrees": 118.8}
{"angle": "O8-C9-C5", "value_degrees": 108.5}
{"angle": "P10-C9-C5", "value_degrees": 132.5}
{"angle": "C9-P10-C11", "value_degrees": 98.9}

### COC(=O)c1cnoc1[P@](CN)C/N=C(\C(N)=O)c1ccccc1

{"bond": "C1-O2", "length_angstrom": 1.436}
{"bond": "O2-C3", "length_angstrom": 1.334}
{"bond": "C3=O4", "length_angstrom": 1.212}
{"bond": "C3-C5", "length_angstrom": 1.461}
{"bond": "C5:C6", "length_angstrom": 1.420}
{"bond": "C6:N7", "length_angstrom": 1.303}
{"bond": "N7:O8", "length_angstrom": 1.403}
{"bond": "O8:C9", "length_angstrom": 1.342}
{"bond": "C9-P10", "length_angstrom": 1.826}
{"bond": "P10-C11", "length_angstrom": 1.859}
{"bond": "C11-N12", "length_angstrom": 1.458}
{"bond": "P10-C13", "length_angstrom": 1.879}
{"bond": "C13-N14", "length_angstrom": 1.446}
{"bond": "N14=C15", "length_angstrom": 1.277}
{"bond": "C15-C16", "length_angstrom": 1.519}
{"bond": "C16-N17", "length_angstrom": 1.346}
{"bond": "C16=O18", "length_angstrom": 1.219}
{"bond": "C15-C19", "length_angstrom": 1.478}
{"bond": "C19:C20", "length_angstrom": 1.395}
{"bond": "C20:C21", "length_angstrom": 1.391}
{"bond": "C21:C22", "length_angstrom": 1.390}
{"bond": "C22:C23", "length_angstrom": 1.394}
{"bond": "C23:C24", "length_angstrom": 1.386}
{"bond": "C9:C5", "length_angstrom": 1.369}
{"bond": "C24:C19", "length_angstrom": 1.399}

{"angle": "C1-O2-C3", "value_degrees": 114.6}
{"angle": "O2-C3-O4", "value_degrees": 123.4}
{"angle": "O2-C3-C5", "value_degrees": 111.5}
{"angle": "O4-C3-C5", "value_degrees": 125.1}
{"angle": "C3-C5-C6", "value_degrees": 128.5}
{"angle": "C3-C5-C9", "value_degrees": 127.3}
{"angle": "C6-C5-C9", "value_degrees": 104.1}
{"angle": "C5-C6-N7", "value_degrees": 112.0}
{"angle": "C6-N7-O8", "value_degrees": 105.2}
{"angle": "N7-O8-C9", "value_degrees": 109.8}
{"angle": "O8-C9-P10", "value_degrees": 119.5}
{"angle": "O8-C9-C5", "value_degrees": 108.8}
{"angle": "P10-C9-C5", "value_degrees": 131.7}
{"angle": "C9-P10-C11", "value_degrees": 99.7}

### COC(=O)c1cnon1

{"bond": "C1-O2", "length_angstrom": 1.436}
{"bond": "O2-C3", "length_angstrom": 1.326}
{"bond": "C3=O4", "length_angstrom": 1.205}
{"bond": "C3-C5", "length_angstrom": 1.480}
{"bond": "C5:C6", "length_angstrom": 1.418}
{"bond": "C6:N7", "length_angstrom": 1.299}
{"bond": "N7:O8", "length_angstrom": 1.375}
{"bond": "O8:N9", "length_angstrom": 1.358}
{"bond": "N9:C5", "length_angstrom": 1.305}

{"angle": "C1-O2-C3", "value_degrees": 114.3}
{"angle": "O2-C3-O4", "value_degrees": 125.6}
{"angle": "O2-C3-C5", "value_degrees": 112.7}
{"angle": "O4-C3-C5", "value_degrees": 121.7}
{"angle": "C3-C5-C6", "value_degrees": 126.4}
{"angle": "C3-C5-N9", "value_degrees": 124.7}
{"angle": "C6-C5-N9", "value_degrees": 108.9}
{"angle": "C5-C6-N7", "value_degrees": 108.7}
{"angle": "C6-N7-O8", "value_degrees": 105.4}
{"angle": "N7-O8-N9", "value_degrees": 111.5}
{"angle": "O8-N9-C5", "value_degrees": 105.5}

### COC(=O)c1cnsc1

{"bond": "C1-O2", "length_angstrom": 1.433}
{"bond": "O2-C3", "length_angstrom": 1.341}
{"bond": "C3=O4", "length_angstrom": 1.206}
{"bond": "C3-C5", "length_angstrom": 1.474}
{"bond": "C5:C6", "length_angstrom": 1.420}
{"bond": "C6:N7", "length_angstrom": 1.317}
{"bond": "N7:S8", "length_angstrom": 1.647}
{"bond": "S8:C9", "length_angstrom": 1.688}
{"bond": "C9:C5", "length_angstrom": 1.373}

{"angle": "C1-O2-C3", "value_degrees": 114.3}
{"angle": "O2-C3-O4", "value_degrees": 124.0}
{"angle": "O2-C3-C5", "value_degrees": 111.5}
{"angle": "O4-C3-C5", "value_degrees": 124.6}
{"angle": "C3-C5-C6", "value_degrees": 126.9}
{"angle": "C3-C5-C9", "value_degrees": 122.9}
{"angle": "C6-C5-C9", "value_degrees": 110.2}
{"angle": "C5-C6-N7", "value_degrees": 116.2}
{"angle": "C6-N7-S8", "value_degrees": 108.9}
{"angle": "N7-S8-C9", "value_degrees": 95.9}
{"angle": "S8-C9-C5", "value_degrees": 108.7}

### COC(=O)c1coc([C@H](COC2CNC2)c2cnsn2)c1

{"bond": "C1-O2", "length_angstrom": 1.432}
{"bond": "O2-C3", "length_angstrom": 1.344}
{"bond": "C3=O4", "length_angstrom": 1.205}
{"bond": "C3-C5", "length_angstrom": 1.466}
{"bond": "C5:C6", "length_angstrom": 1.358}
{"bond": "C6:O7", "length_angstrom": 1.353}
{"bond": "O7:C8", "length_angstrom": 1.373}
{"bond": "C8-C9", "length_angstrom": 1.490}
{"bond": "C9-C10", "length_angstrom": 1.527}
{"bond": "C10-O11", "length_angstrom": 1.408}
{"bond": "O11-C12", "length_angstrom": 1.401}
{"bond": "C12-C13", "length_angstrom": 1.528}
{"bond": "C13-N14", "length_angstrom": 1.484}
{"bond": "N14-C15", "length_angstrom": 1.482}
{"bond": "C9-C16", "length_angstrom": 1.506}
{"bond": "C16:C17", "length_angstrom": 1.423}
{"bond": "C17:N18", "length_angstrom": 1.321}
{"bond": "N18:S19", "length_angstrom": 1.626}
{"bond": "S19:N20", "length_angstrom": 1.627}
{"bond": "C8:C21", "length_angstrom": 1.352}
{"bond": "C21:C5", "length_angstrom": 1.433}
{"bond": "C15-C12", "length_angstrom": 1.542}
{"bond": "N20:C16", "length_angstrom": 1.324}

{"angle": "C1-O2-C3", "value_degrees": 114.2}
{"angle": "O2-C3-O4", "value_degrees": 123.8}
{"angle": "O2-C3-C5", "value_degrees": 111.8}
{"angle": "O4-C3-C5", "value_degrees": 124.4}
{"angle": "C3-C5-C6", "value_degrees": 127.5}
{"angle": "C3-C5-C21", "value_degrees": 126.1}
{"angle": "C6-C5-C21", "value_degrees": 106.4}
{"angle": "C5-C6-O7", "value_degrees": 110.2}
{"angle": "C6-O7-C8", "value_degrees": 107.1}
{"angle": "O7-C8-C9", "value_degrees": 116.6}
{"angle": "O7-C8-C21", "value_degrees": 110.1}
{"angle": "C9-C8-C21", "value_degrees": 133.3}
{"angle": "C8-C9-C10", "value_degrees": 111.0}
{"angle": "C8-C9-C16", "value_degrees": 112.9}